Enthalpies of homolysis (computed, gas phase, 298.15 K, some bonds left out, machine-learned potential, ±2 kJ/mol):

CCOC1OC1OC:

{"bond": "C-C", "radicals_formed": "methyl radical, [CH3] + [CH2]OC1OC1OC", "enthalpy_of_homolysis_kj_per_mol": 374}
{"bond": "C-O", "radicals_formed": "CC[O] + COC1[CH]O1", "enthalpy_of_homolysis_kj_per_mol": 402}
{"bond": "C-O", "radicals_formed": "CCOC1[CH]O1 + methoxy radical, C[O]", "enthalpy_of_homolysis_kj_per_mol": 401}
{"bond": "C-H", "radicals_formed": "[CH2]COC1OC1OC + hydrogen atom, [H]", "enthalpy_of_homolysis_kj_per_mol": 430}
{"bond": "C-H", "radicals_formed": "C[CH]OC1OC1OC + hydrogen atom, [H]", "enthalpy_of_homolysis_kj_per_mol": 404}
{"bond": "C-H", "radicals_formed": "CCO[C]1OC1OC + hydrogen atom, [H]", "enthalpy_of_homolysis_kj_per_mol": 430}
{"bond": "C-H", "radicals_formed": "CCOC1O[C]1OC + hydrogen atom, [H]", "enthalpy_of_homolysis_kj_per_mol": 430}
{"bond": "C-H", "radicals_formed": "[CH2]OC1OC1OCC + hydrogen atom, [H]", "enthalpy_of_homolysis_kj_per_mol": 410}

CCOCC1CCCN1:

{"bond": "C-C", "radicals_formed": "methyl radical, [CH3] + [CH2]OCC1CCCN1", "enthalpy_of_homolysis_kj_per_mol": 366}
{"bond": "C-O", "radicals_formed": "ethyl radical, [CH2]C + [O]CC1CCCN1", "enthalpy_of_homolysis_kj_per_mol": 360}
{"bond": "C-O", "radicals_formed": "CC[O] + [CH2]C1CCCN1", "enthalpy_of_homolysis_kj_per_mol": 364}
{"bond": "C-C", "radicals_formed": "[CH2]OCC + [CH]1CCCN1", "enthalpy_of_homolysis_kj_per_mol": 334}
{"bond": "C-H", "radicals_formed": "[CH2]COCC1CCCN1 + hydrogen atom, [H]", "enthalpy_of_homolysis_kj_per_mol": 431}
{"bond": "C-H", "radicals_formed": "C[CH]OCC1CCCN1 + hydrogen atom, [H]", "enthalpy_of_homolysis_kj_per_mol": 398}
{"bond": "C-H", "radicals_formed": "CCO[CH]C1CCCN1 + hydrogen atom, [H]", "enthalpy_of_homolysis_kj_per_mol": 402}
{"bond": "C-H", "radicals_formed": "CCOC[C]1CCCN1 + hydrogen atom, [H]", "enthalpy_of_homolysis_kj_per_mol": 380}
{"bond": "C-H", "radicals_formed": "CCOCC1[CH]CCN1 + hydrogen atom, [H]", "enthalpy_of_homolysis_kj_per_mol": 410}
{"bond": "C-H", "radicals_formed": "CCOCC1C[CH]CN1 + hydrogen atom, [H]", "enthalpy_of_homolysis_kj_per_mol": 409}
{"bond": "C-H", "radicals_formed": "CCOCC1CC[CH]N1 + hydrogen atom, [H]", "enthalpy_of_homolysis_kj_per_mol": 383}
{"bond": "N-H", "radicals_formed": "CCOCC1CCC[N]1 + hydrogen atom, [H]", "enthalpy_of_homolysis_kj_per_mol": 389}

CCOCC1CCNC1:

{"bond": "C-C", "radicals_formed": "methyl radical, [CH3] + [CH2]OCC1CCNC1", "enthalpy_of_homolysis_kj_per_mol": 368}
{"bond": "C-O", "radicals_formed": "ethyl radical, [CH2]C + [O]CC1CCNC1", "enthalpy_of_homolysis_kj_per_mol": 358}
{"bond": "C-O", "radicals_formed": "CC[O] + [CH2]C1CCNC1", "enthalpy_of_homolysis_kj_per_mol": 365}
{"bond": "C-C", "radicals_formed": "[CH2]OCC + [CH]1CCNC1", "enthalpy_of_homolysis_kj_per_mol": 356}
{"bond": "C-H", "radicals_formed": "[CH2]COCC1CCNC1 + hydrogen atom, [H]", "enthalpy_of_homolysis_kj_per_mol": 429}
{"bond": "C-H", "radicals_formed": "C[CH]OCC1CCNC1 + hydrogen atom, [H]", "enthalpy_of_homolysis_kj_per_mol": 398}
{"bond": "C-H", "radicals_formed": "CCO[CH]C1CCNC1 + hydrogen atom, [H]", "enthalpy_of_homolysis_kj_per_mol": 399}
{"bond": "C-H", "radicals_formed": "CCOC[C]1CCNC1 + hydrogen atom, [H]", "enthalpy_of_homolysis_kj_per_mol": 410}
{"bond": "C-H", "radicals_formed": "CCOCC1[CH]CNC1 + hydrogen atom, [H]", "enthalpy_of_homolysis_kj_per_mol": 410}
{"bond": "C-H", "radicals_formed": "CCOCC1C[CH]NC1 + hydrogen atom, [H]", "enthalpy_of_homolysis_kj_per_mol": 381}
{"bond": "N-H", "radicals_formed": "CCOCC1CC[N]C1 + hydrogen atom, [H]", "enthalpy_of_homolysis_kj_per_mol": 386}
{"bond": "C-H", "radicals_formed": "CCOCC1[CH]NCC1 + hydrogen atom, [H]", "enthalpy_of_homolysis_kj_per_mol": 383}

CCOCCC1CCC1:

{"bond": "C-C", "radicals_formed": "methyl radical, [CH3] + [CH2]OCCC1CCC1", "enthalpy_of_homolysis_kj_per_mol": 365}
{"bond": "C-O", "radicals_formed": "ethyl radical, [CH2]C + [O]CCC1CCC1", "enthalpy_of_homolysis_kj_per_mol": 360}
{"bond": "C-O", "radicals_formed": "CC[O] + [CH2]CC1CCC1", "enthalpy_of_homolysis_kj_per_mol": 361}
{"bond": "C-C", "radicals_formed": "[CH2]OCC + [CH2]C1CCC1", "enthalpy_of_homolysis_kj_per_mol": 359}
{"bond": "C-C", "radicals_formed": "[CH2]COCC + [CH]1CCC1", "enthalpy_of_homolysis_kj_per_mol": 382}
{"bond": "C-H", "radicals_formed": "[CH2]COCCC1CCC1 + hydrogen atom, [H]", "enthalpy_of_homolysis_kj_per_mol": 430}
{"bond": "C-H", "radicals_formed": "C[CH]OCCC1CCC1 + hydrogen atom, [H]", "enthalpy_of_homolysis_kj_per_mol": 398}
{"bond": "C-H", "radicals_formed": "CCO[CH]CC1CCC1 + hydrogen atom, [H]", "enthalpy_of_homolysis_kj_per_mol": 399}
{"bond": "C-H", "radicals_formed": "CCOC[CH]C1CCC1 + hydrogen atom, [H]", "enthalpy_of_homolysis_kj_per_mol": 418}
{"bond": "C-H", "radicals_formed": "CCOCC[C]1CCC1 + hydrogen atom, [H]", "enthalpy_of_homolysis_kj_per_mol": 413}
{"bond": "C-H", "radicals_formed": "CCOCCC1[CH]CC1 + hydrogen atom, [H]", "enthalpy_of_homolysis_kj_per_mol": 421}
{"bond": "C-H", "radicals_formed": "CCOCCC1C[CH]C1 + hydrogen atom, [H]", "enthalpy_of_homolysis_kj_per_mol": 418}

CCOCOC1CC1C:

{"bond": "C-C", "radicals_formed": "methyl radical, [CH3] + [CH2]OCOC1CC1C", "enthalpy_of_homolysis_kj_per_mol": 368}
{"bond": "C-O", "radicals_formed": "ethyl radical, [CH2]C + CC1CC1OC[O]", "enthalpy_of_homolysis_kj_per_mol": 357}
{"bond": "C-O", "radicals_formed": "CC[O] + [CH2]OC1CC1C", "enthalpy_of_homolysis_kj_per_mol": 373}
{"bond": "C-O", "radicals_formed": "[CH2]OCC + CC1CC1[O]", "enthalpy_of_homolysis_kj_per_mol": 315}
{"bond": "C-O", "radicals_formed": "CCOC[O] + CC1[CH]C1", "enthalpy_of_homolysis_kj_per_mol": 392}
{"bond": "C-C", "radicals_formed": "CCOCOC1[CH]C1 + methyl radical, [CH3]", "enthalpy_of_homolysis_kj_per_mol": 413}
{"bond": "C-H", "radicals_formed": "[CH2]COCOC1CC1C + hydrogen atom, [H]", "enthalpy_of_homolysis_kj_per_mol": 429}
{"bond": "C-H", "radicals_formed": "C[CH]OCOC1CC1C + hydrogen atom, [H]", "enthalpy_of_homolysis_kj_per_mol": 400}
{"bond": "C-H", "radicals_formed": "CCO[CH]OC1CC1C + hydrogen atom, [H]", "enthalpy_of_homolysis_kj_per_mol": 409}
{"bond": "C-H", "radicals_formed": "CCOCO[C]1CC1C + hydrogen atom, [H]", "enthalpy_of_homolysis_kj_per_mol": 435}
{"bond": "C-H", "radicals_formed": "CCOCOC1[CH]C1C + hydrogen atom, [H]", "enthalpy_of_homolysis_kj_per_mol": 456}
{"bond": "C-H", "radicals_formed": "CCOCOC1C[C]1C + hydrogen atom, [H]", "enthalpy_of_homolysis_kj_per_mol": 443}
{"bond": "C-H", "radicals_formed": "[CH2]C1CC1OCOCC + hydrogen atom, [H]", "enthalpy_of_homolysis_kj_per_mol": 411}

CCOCc1ncco1:

{"bond": "C-C", "radicals_formed": "methyl radical, [CH3] + [CH2]OCc1ncco1", "enthalpy_of_homolysis_kj_per_mol": 368}
{"bond": "C-O", "radicals_formed": "ethyl radical, [CH2]C + [O]Cc1ncco1", "enthalpy_of_homolysis_kj_per_mol": 365}
{"bond": "C-O", "radicals_formed": "CC[O] + [CH2]c1ncco1", "enthalpy_of_homolysis_kj_per_mol": 300}
{"bond": "C-C", "radicals_formed": "[CH2]OCC + [c]1ncco1", "enthalpy_of_homolysis_kj_per_mol": 448}
{"bond": "C-H", "radicals_formed": "[CH2]COCc1ncco1 + hydrogen atom, [H]", "enthalpy_of_homolysis_kj_per_mol": 429}
{"bond": "C-H", "radicals_formed": "C[CH]OCc1ncco1 + hydrogen atom, [H]", "enthalpy_of_homolysis_kj_per_mol": 400}
{"bond": "C-H", "radicals_formed": "CCO[CH]c1ncco1 + hydrogen atom, [H]", "enthalpy_of_homolysis_kj_per_mol": 353}
{"bond": "C-H", "radicals_formed": "CCOCc1n[c]co1 + hydrogen atom, [H]", "enthalpy_of_homolysis_kj_per_mol": 498}
{"bond": "C-H", "radicals_formed": "CCOCc1nc[c]o1 + hydrogen atom, [H]", "enthalpy_of_homolysis_kj_per_mol": 507}

CCOCn1cnnn1:

{"bond": "C-C", "radicals_formed": "methyl radical, [CH3] + [CH2]OCn1cnnn1", "enthalpy_of_homolysis_kj_per_mol": 375}
{"bond": "C-O", "radicals_formed": "ethyl radical, [CH2]C + [O]Cn1cnnn1", "enthalpy_of_homolysis_kj_per_mol": 372}
{"bond": "C-O", "radicals_formed": "CC[O] + [CH2]n1cnnn1", "enthalpy_of_homolysis_kj_per_mol": 352}
{"bond": "C-N", "radicals_formed": "[CH2]OCC + C1=NN=N[N]1", "enthalpy_of_homolysis_kj_per_mol": 411}
{"bond": "C-H", "radicals_formed": "[CH2]COCn1cnnn1 + hydrogen atom, [H]", "enthalpy_of_homolysis_kj_per_mol": 430}
{"bond": "C-H", "radicals_formed": "C[CH]OCn1cnnn1 + hydrogen atom, [H]", "enthalpy_of_homolysis_kj_per_mol": 406}
{"bond": "C-H", "radicals_formed": "CCO[CH]n1cnnn1 + hydrogen atom, [H]", "enthalpy_of_homolysis_kj_per_mol": 398}
{"bond": "C-H", "radicals_formed": "CCOCn1[c]nnn1 + hydrogen atom, [H]", "enthalpy_of_homolysis_kj_per_mol": 507}

CCOc1c[nH]nn1:

{"bond": "C-C", "radicals_formed": "methyl radical, [CH3] + [CH2]Oc1c[nH]nn1", "enthalpy_of_homolysis_kj_per_mol": 376}
{"bond": "C-O", "radicals_formed": "ethyl radical, [CH2]C + [O]c1c[nH]nn1", "enthalpy_of_homolysis_kj_per_mol": 279}
{"bond": "C-O", "radicals_formed": "CC[O] + [c]1c[nH]nn1", "enthalpy_of_homolysis_kj_per_mol": 453}
{"bond": "C-H", "radicals_formed": "[CH2]COc1c[nH]nn1 + hydrogen atom, [H]", "enthalpy_of_homolysis_kj_per_mol": 431}
{"bond": "C-H", "radicals_formed": "C[CH]Oc1c[nH]nn1 + hydrogen atom, [H]", "enthalpy_of_homolysis_kj_per_mol": 408}
{"bond": "C-H", "radicals_formed": "CCOc1[c][nH]nn1 + hydrogen atom, [H]", "enthalpy_of_homolysis_kj_per_mol": 513}
{"bond": "N-H", "radicals_formed": "CCOC1=C[N]N=N1 + hydrogen atom, [H]", "enthalpy_of_homolysis_kj_per_mol": 396}